Calculated tautomers (gas phase, 298.15 K, from a machine-learned potential, ±0.5 kcal/mol)

| tautomer A | tautomer B | ΔH (A to B) (kcal/mol) | ΔG (A to B) (kcal/mol) |
| --- | --- | --- | --- |
| NC(=O)N1CC1c1cccs1 | N=C(O)N1CC1c1cccs1 | 14.8 | 15.1 |
| O=C(O)CC1CN1B(O)O | OB(O)N1CC1C=C(O)O | 22.9 | 22.5 |